**Geometry and vibrations (calculated, isolated molecules, Å, at the energy minimum)**

Nc1ccc(/N=C\C=C\CF)cc1, C10H11FN2:

Frequencies (harmonic, cm-1): 31, 49, 61, 110, 130, 180, 217, 258, 264, 339, 376, 411, 424, 444, 494, 498, 569, 641, 648, 686, 731, 772, 824, 825, 844, 861, 945, 965, 966, 994, 1011, 1030, 1042, 1092, 1112, 1141, 1175, 1187, 1222, 1252, 1298, 1302, 1314, 1324, 1350, 1402, 1428, 1467, 1513, 1547, 1628, 1655, 1656, 1672, 1702, 3054, 3109, 3112, 3157, 3170, 3175, 3180, 3190, 3202, 3563, 3664
Zero-point energy: 506.3 kJ/mol
Entropy at 298.15 K (vibrations below 60 cm^-1 counted as 60): 464.3 J/(mol K)
Rotational constants (GHz): 1.525, 0.325, 0.291

24
Nc1ccc(/N=C\C=C\CF)cc1
N 0.6941 4.1630 0.3248
C 0.2962 2.8709 0.6871
C 1.2076 1.8152 0.6781
C 0.7942 0.5206 0.9638
C -0.5385 0.2504 1.2737
N -0.9828 -1.0415 1.6325
C -0.7989 -2.0230 0.8327
C -0.2703 -1.9874 -0.5306
C -0.0435 -3.1140 -1.2160
C 0.5010 -3.1324 -2.6002
F -0.3140 -3.9083 -3.4163
C -1.4417 1.3117 1.3213
C -1.0350 2.6004 1.0116
H 1.6679 4.3533 0.4945
H 0.1154 4.8908 0.7105
H 2.2469 2.0075 0.4440
H 1.5146 -0.2865 0.9679
H -1.1095 -3.0027 1.1905
H -0.0864 -1.0223 -0.9855
H -0.2338 -4.0790 -0.7584
H 1.4951 -3.5795 -2.6278
H 0.5443 -2.1292 -3.0214
H -2.4685 1.1130 1.5940
H -1.7544 3.4090 1.0292

CCOc1cc(NCc2cscn2)cc(OC(F)(F)F)c1C(N)=O, C14H14F3N3O3S:

Frequencies (harmonic, cm-1): 16, 20, 30, 41, 44, 56, 69, 78, 96, 114, 122, 150, 156, 204, 230, 250, 254, 265, 266, 298, 324, 350, 372, 385, 409, 463, 466, 478, 500, 519, 541, 549, 584, 592, 598, 617, 645, 646, 657, 671, 699, 712, 741, 744, 756, 769, 804, 824, 835, 849, 852, 853, 885, 895, 915, 947, 974, 1035, 1055, 1101, 1113, 1138, 1154, 1158, 1166, 1169, 1190, 1221, 1238, 1256, 1271, 1277, 1310, 1312, 1319, 1360, 1366, 1373, 1393, 1408, 1435, 1453, 1458, 1495, 1499, 1510, 1520, 1536, 1550, 1563, 1632, 1637, 1668, 1758, 3024, 3053, 3071, 3075, 3122, 3134, 3141, 3213, 3230, 3246, 3254, 3583, 3585, 3715
Zero-point energy: 734.0 kJ/mol
Entropy at 298.15 K (vibrations below 60 cm^-1 counted as 60): 663.6 J/(mol K)
Rotational constants (GHz): 0.259, 0.177, 0.125

38
CCOc1cc(NCc2cscn2)cc(OC(F)(F)F)c1C(N)=O
C 0.4148 -3.9644 2.9476
C -0.2232 -2.7552 2.3118
O 0.3775 -2.5873 1.0312
C -0.0059 -1.5209 0.2759
C -1.0009 -0.6450 0.6832
C -1.3751 0.4339 -0.1262
N -2.4045 1.2668 0.2890
C -2.4361 2.6451 -0.1807
C -1.2265 3.4234 0.2451
C -0.2815 3.9832 -0.5624
S 0.9454 4.7051 0.3849
C 0.1134 4.2051 1.8011
N -0.9928 3.5517 1.5959
C -0.7394 0.6117 -1.3525
C 0.2762 -0.2560 -1.7134
O 0.8660 -0.0940 -2.9642
C 1.6352 0.9959 -3.1444
F 0.8922 2.0957 -3.3904
F 2.3946 0.7926 -4.2006
F 2.3957 1.2835 -2.0992
C 0.6861 -1.3344 -0.9371
C 1.8478 -2.1784 -1.3784
N 1.7123 -3.5233 -1.1960
O 2.8239 -1.6927 -1.9150
H 0.2381 -4.8536 2.3456
H -0.0107 -4.1284 3.9360
H 1.4878 -3.8190 3.0501
H -1.3005 -2.8941 2.1951
H -0.0506 -1.8587 2.9112
H -1.5042 -0.7824 1.6279
H -2.5576 1.2143 1.2842
H -2.5426 2.6646 -1.2635
H -3.3300 3.1034 0.2390
H -0.2345 3.9840 -1.6382
H 0.5003 4.4330 2.7817
H -1.0167 1.3994 -2.0321
H 1.0776 -3.8461 -0.4885
H 2.5485 -4.0584 -1.3537

CCOCO[C@H]1C[C@@H](SCC)NCO1, C9H19NO3S:

Frequencies (harmonic, cm-1): 21, 28, 42, 51, 75, 96, 126, 163, 172, 200, 245, 251, 280, 297, 336, 365, 387, 438, 461, 517, 560, 609, 622, 670, 694, 757, 786, 809, 811, 864, 874, 915, 940, 980, 995, 1018, 1038, 1056, 1061, 1076, 1085, 1109, 1125, 1145, 1150, 1175, 1188, 1222, 1247, 1273, 1291, 1292, 1308, 1323, 1351, 1369, 1381, 1393, 1396, 1408, 1411, 1420, 1426, 1441, 1468, 1472, 1491, 1496, 1497, 1505, 1508, 1517, 1521, 1528, 3036, 3042, 3044, 3046, 3047, 3055, 3062, 3070, 3082, 3093, 3101, 3111, 3115, 3120, 3122, 3134, 3146, 3147, 3502
Zero-point energy: 757.8 kJ/mol
Entropy at 298.15 K (vibrations below 60 cm^-1 counted as 60): 531.3 J/(mol K)
Rotational constants (GHz): 1.084, 0.314, 0.278

33
CCOCO[C@H]1C[C@@H](SCC)NCO1
C 2.7635 -1.8802 3.6092
C 2.3421 -2.1881 2.1872
O 2.8692 -1.2399 1.2608
C 2.0803 -0.0987 1.1274
O 0.8564 -0.3635 0.4805
C 1.0019 -0.6652 -0.8885
C -0.3306 -1.2049 -1.3822
C -1.3799 -0.1048 -1.5692
S -2.1263 0.3451 0.0251
C -3.6025 1.2208 -0.5535
C -3.3867 2.6926 -0.8674
N -0.8179 1.0557 -2.2648
C 0.4158 1.4802 -1.6675
O 1.4172 0.4595 -1.6262
H 2.3709 -2.6383 4.2865
H 3.8485 -1.8694 3.6894
H 2.3837 -0.9132 3.9360
H 2.7359 -3.1531 1.8743
H 1.2548 -2.2230 2.0957
H 1.7992 0.3192 2.0949
H 2.6710 0.6131 0.5537
H 1.7961 -1.3998 -1.0209
H -0.1520 -1.6609 -2.3579
H -0.6828 -1.9771 -0.7006
H -2.1947 -0.4898 -2.1829
H -4.3278 1.1017 0.2515
H -3.9941 0.6851 -1.4197
H -3.0146 3.2193 0.0100
H -4.3279 3.1539 -1.1708
H -2.6626 2.8075 -1.6692
H -0.6577 0.8107 -3.2356
H 0.8498 2.2857 -2.2515
H 0.2021 1.8200 -0.6537

COC(=O)CC(=O)C(=O)CC(C)(C)C, C10H16O4:

Frequencies (harmonic, cm-1): 27, 36, 55, 69, 95, 119, 153, 154, 174, 214, 242, 262, 281, 294, 311, 316, 366, 375, 388, 403, 418, 471, 515, 567, 607, 674, 740, 755, 804, 911, 931, 934, 954, 956, 960, 969, 1039, 1041, 1060, 1092, 1167, 1186, 1210, 1218, 1237, 1248, 1270, 1301, 1326, 1356, 1376, 1404, 1412, 1436, 1443, 1472, 1481, 1486, 1492, 1495, 1497, 1508, 1514, 1517, 1528, 1750, 1773, 1787, 3025, 3028, 3032, 3055, 3070, 3081, 3102, 3103, 3104, 3109, 3116, 3117, 3122, 3140, 3154, 3187
Zero-point energy: 658.9 kJ/mol
Entropy at 298.15 K (vibrations below 60 cm^-1 counted as 60): 529.9 J/(mol K)
Rotational constants (GHz): 1.146, 0.428, 0.380

30
COC(=O)CC(=O)C(=O)CC(C)(C)C
C -0.3358 -3.1199 3.1273
O -1.1825 -3.0250 1.9729
C -0.6566 -2.3362 0.9597
O 0.4422 -1.8385 0.9758
C -1.5833 -2.2875 -0.2259
C -1.2920 -1.0788 -1.0861
O -1.1198 -1.1391 -2.2793
C -1.3267 0.2744 -0.3583
O -1.8302 0.2994 0.7450
C -0.7862 1.4795 -1.0654
C 0.7200 1.7274 -0.8075
C 0.9803 1.8975 0.6869
C 1.0885 3.0159 -1.5391
C 1.5666 0.5780 -1.3512
H 0.6095 -3.5853 2.8635
H -0.8824 -3.7290 3.8369
H -0.1490 -2.1290 3.5319
H -1.4408 -3.1812 -0.8308
H -2.6145 -2.2571 0.1219
H -1.3508 2.3397 -0.7050
H -0.9448 1.3620 -2.1378
H 0.3617 2.6935 1.1040
H 0.7717 0.9799 1.2363
H 2.0268 2.1571 0.8516
H 0.5078 3.8595 -1.1635
H 0.9040 2.9234 -2.6102
H 2.1457 3.2413 -1.3956
H 1.3529 0.3967 -2.4052
H 2.6244 0.8260 -1.2542
H 1.3931 -0.3449 -0.7986

C#C[C@H]1C[C@H]2CCCCS[C@H]2O1, C10H14OS:

Frequencies (harmonic, cm-1): 32, 84, 142, 164, 208, 227, 250, 254, 306, 342, 374, 468, 490, 513, 524, 576, 642, 658, 675, 685, 744, 798, 830, 869, 882, 920, 946, 995, 1009, 1023, 1053, 1082, 1085, 1104, 1124, 1138, 1182, 1203, 1215, 1254, 1271, 1290, 1304, 1318, 1334, 1342, 1352, 1374, 1385, 1393, 1396, 1410, 1462, 1482, 1490, 1496, 1498, 2180, 3008, 3017, 3021, 3023, 3029, 3035, 3048, 3063, 3068, 3075, 3081, 3100, 3128, 3463
Zero-point energy: 580.2 kJ/mol
Entropy at 298.15 K (vibrations below 60 cm^-1 counted as 60): 435.1 J/(mol K)
Rotational constants (GHz): 1.736, 0.542, 0.464

26
C#C[C@H]1C[C@H]2CCCCS[C@H]2O1
C 3.5874 -3.0489 0.7677
C 2.4587 -2.6360 0.8496
C 1.0995 -2.1215 0.9868
C 1.0221 -0.6786 1.4691
C -0.3057 -0.2247 0.8787
C -0.4944 1.2844 0.8712
C -1.6646 1.7940 0.0209
C -1.2879 2.1559 -1.4150
C -0.9236 0.9875 -2.3194
S 0.5171 0.0127 -1.8200
C -0.2813 -0.9312 -0.4801
O 0.4372 -2.1338 -0.2879
H 4.5801 -3.4150 0.6816
H 0.5416 -2.7755 1.6630
H 1.8386 -0.1005 1.0344
H 1.0698 -0.6017 2.5531
H -1.1220 -0.6824 1.4488
H 0.4285 1.7551 0.5266
H -0.6365 1.5966 1.9077
H -2.4768 1.0601 0.0207
H -2.0710 2.6918 0.4886
H -2.1294 2.6797 -1.8774
H -0.4520 2.8586 -1.3921
H -1.7668 0.2993 -2.4200
H -0.6862 1.3520 -3.3182
H -1.2825 -1.1778 -0.8383

C#C[C@H]1C[C@@H]2CCCCS[C@H]2O1, C10H14OS:

Frequencies (harmonic, cm-1): 52, 73, 104, 148, 186, 230, 256, 268, 326, 330, 405, 416, 464, 488, 540, 616, 648, 668, 668, 756, 770, 786, 834, 861, 910, 923, 955, 958, 983, 1004, 1034, 1067, 1087, 1102, 1117, 1158, 1175, 1202, 1224, 1241, 1272, 1288, 1304, 1314, 1329, 1341, 1352, 1368, 1373, 1384, 1394, 1413, 1468, 1487, 1490, 1497, 1509, 2171, 3022, 3026, 3030, 3033, 3034, 3051, 3057, 3068, 3079, 3082, 3095, 3096, 3130, 3462
Zero-point energy: 580.5 kJ/mol
Entropy at 298.15 K (vibrations below 60 cm^-1 counted as 60): 439.3 J/(mol K)
Rotational constants (GHz): 1.334, 0.655, 0.536

26
C#C[C@H]1C[C@@H]2CCCCS[C@H]2O1
C 0.5183 -2.8319 2.8293
C -0.3101 -2.4866 2.0250
C -1.3169 -2.0486 1.0490
C -1.6751 -0.5755 1.2065
C -0.5275 0.0958 0.4555
C -0.8162 1.5188 -0.0048
C 0.0958 2.0499 -1.1165
C 1.5807 1.6798 -1.0179
C 1.9450 0.3930 -1.7592
S 1.5217 -1.1767 -0.9667
C -0.2529 -0.9040 -0.6749
O -0.8258 -2.1457 -0.2903
H 1.2556 -3.1452 3.5258
H -2.1835 -2.7042 1.1087
H -2.6238 -0.3859 0.7018
H -1.7525 -0.2650 2.2457
H 0.3511 0.0937 1.1028
H -0.7434 2.1741 0.8658
H -1.8514 1.5810 -0.3503
H -0.0024 3.1361 -1.1346
H -0.2742 1.7047 -2.0853
H 2.1630 2.4807 -1.4790
H 1.9040 1.6184 0.0231
H 3.0260 0.3257 -1.8821
H 1.5080 0.4164 -2.7597
H -0.7138 -0.5990 -1.6180